## Conformers of O[C@@H](c1ccccc1)[C@H]1CNC[C@@H]2CCCO[C@@H]21 (calculated, gas phase, atoms numbered as in the SMILES, hydrogens last, ±0.4 kJ/mol)

{"conformer": "1", "shape": "H19-O1-C2-C3 57°; O1-C2-C3-C4 -133°; O1-C2-C9-C10 64°", "energy_above_the_lowest_kj_per_mol": 0.0}
{"conformer": "2", "shape": "H19-O1-C2-C3 62°; O1-C2-C3-C4 25°; O1-C2-C9-C10 -56°", "energy_above_the_lowest_kj_per_mol": 2.4}
{"conformer": "3", "shape": "H19-O1-C2-C3 48°; O1-C2-C3-C4 -132°; O1-C2-C9-C10 60°", "energy_above_the_lowest_kj_per_mol": 3.1}
{"conformer": "4", "shape": "H19-O1-C2-C3 157°; O1-C2-C3-C4 13°; O1-C2-C9-C10 -66°", "energy_above_the_lowest_kj_per_mol": 3.5}
{"conformer": "5", "shape": "H19-O1-C2-C3 172°; O1-C2-C3-C4 45°; O1-C2-C9-C10 27°; hydrogen bond O1-H···N11 2.30 Å", "energy_above_the_lowest_kj_per_mol": 3.5}